Bonds broken and formed, computed (gas phase, 298.15 K, bond dissociation enthalpies in kcal/mol, machine-learned potential, ±0.5 kcal/mol):

CC(=O)Nc1nncs1 + hydrogen fluoride (F) -> Fc1nncs1 + acetamide (CC(N)=O); broken C-N in CC(=O)Nc1nncs1 114.6, F-H in hydrogen fluoride (F) 136.3; formed C-F in Fc1nncs1 122.8, N-H in acetamide (CC(N)=O) 111.6; ΔH 250.9 - 234.4 = 16.5 kcal/mol

2-isopropenylfuran (C=C(C)c1ccco1) + hydrogen chloride (Cl) -> C=C(C)c1ccc(Cl)o1 + hydrogen ([H][H]); broken C-H in 2-isopropenylfuran (C=C(C)c1ccco1) 119.7, Cl-H in hydrogen chloride (Cl) 103.0; formed C-Cl in C=C(C)c1ccc(Cl)o1 101.2, H-H in hydrogen ([H][H]) 104.1; ΔH 222.7 - 205.3 = 17.4 kcal/mol

CCOc1cnco1 + chloromethane (CCl) -> methane (C) + CC(Cl)Oc1cnco1; broken H-C in CCOc1cnco1 97.8, C-Cl in chloromethane (CCl) 83.6; formed H-C in methane (C) 104.7, C-Cl in CC(Cl)Oc1cnco1 83.5; ΔH 181.4 - 188.2 = -6.8 kcal/mol

COc1nc(S)no1 + chloromethane (CCl) -> methanethiol (CS) + COc1nc(Cl)no1; broken S-C in COc1nc(S)no1 93.5, C-Cl in chloromethane (CCl) 83.6; formed S-C in methanethiol (CS) 74.4, C-Cl in COc1nc(Cl)no1 98.9; ΔH 177.1 - 173.3 = 3.8 kcal/mol

NCC1CCN(CO)C1 + chlorine (ClCl) -> NCl + OCN1CCC(CCl)C1; broken N-C in NCC1CCN(CO)C1 86.1, Cl-Cl in chlorine (ClCl) 57.8; formed N-Cl in NCl 61.3, C-Cl in OCN1CCC(CCl)C1 86.0; ΔH 143.9 - 147.3 = -3.4 kcal/mol